# Calculated bond lengths and angles (gas phase, atoms numbered as in the SMILES, hydrogens last)

## O=C(C[C@H](O)CCO)C[C@H]1CO1

bond	length (Å)
O1=C2	1.216
C2-C3	1.507
C3-C4	1.519
C4-O5	1.425
C4-C6	1.516
C6-C7	1.522
C7-O8	1.413
C2-C9	1.514
C9-C10	1.507
C10-C11	1.460
C11-O12	1.432
O12-C10	1.431
C3-H13	1.093
C3-H14	1.095
C4-H15	1.096
O5-H16	0.964
C6-H17	1.093
C6-H18	1.092
C7-H19	1.089
C7-H20	1.097
O8-H21	0.963
C9-H22	1.089
C9-H23	1.090
C10-H24	1.084
C11-H25	1.082
C11-H26	1.083

angle	value (degrees)
O1-C2-C3	122.5
O1-C2-C9	120.6
C3-C2-C9	116.9
C2-C3-C4	113.4
C3-C4-O5	110.6
C3-C4-C6	111.9
O5-C4-C6	108.0
C4-C6-C7	113.0
C6-C7-O8	113.0
C2-C9-C10	109.4
C9-C10-C11	121.4
C9-C10-O12	115.7
C11-C10-O12	59.4
C10-C11-O12	59.3

## O=C(C[C@H](O)CCl)C[C@H]1CO1

bond	length (Å)
O1=C2	1.216
C2-C3	1.510
C3-C4	1.519
C4-O5	1.415
C4-C6	1.515
C6-Cl7	1.783
C2-C8	1.509
C8-C9	1.499
C9-C10	1.458
C10-O11	1.433
O11-C9	1.428
C3-H12	1.092
C3-H13	1.095
C4-H14	1.094
O5-H15	0.963
C6-H16	1.085
C6-H17	1.086
C8-H18	1.093
C8-H19	1.093
C9-H20	1.083
C10-H21	1.081
C10-H22	1.083

angle	value (degrees)
O1-C2-C3	121.9
O1-C2-C8	121.5
C3-C2-C8	116.6
C2-C3-C4	112.5
C3-C4-O5	111.2
C3-C4-C6	112.5
O5-C4-C6	104.8
C4-C6-Cl7	111.1
C2-C8-C9	113.1
C8-C9-C10	121.3
C8-C9-O11	115.0
C10-C9-O11	59.5
C9-C10-O11	59.2
C10-O11-C9	61.3

## O=C(C[C@H](O)CCl)C[C@@H]1CO1

bond	length (Å)
O1=C2	1.217
C2-C3	1.509
C3-C4	1.524
C4-O5	1.414
C4-C6	1.523
C6-Cl7	1.787
C2-C8	1.512
C8-C9	1.507
C9-C10	1.461
C10-O11	1.431
O11-C9	1.429
C3-H12	1.090
C3-H13	1.094
C4-H14	1.090
O5-H15	0.965
C6-H16	1.085
C6-H17	1.086
C8-H18	1.089
C8-H19	1.092
C9-H20	1.085
C10-H21	1.083
C10-H22	1.082

angle	value (degrees)
O1-C2-C3	122.1
O1-C2-C8	120.7
C3-C2-C8	117.1
C2-C3-C4	113.9
C3-C4-O5	112.0
C3-C4-C6	113.6
O5-C4-C6	108.4
C4-C6-Cl7	111.5
C2-C8-C9	111.1
C8-C9-C10	120.9
C8-C9-O11	116.1
C10-C9-O11	59.3
C9-C10-O11	59.2
C10-O11-C9	61.4

## O=C(C[C@H](O)CCl)C[N+](=O)[O-]

bond	length (Å)
O1=C2	1.210
C2-C3	1.501
C3-C4	1.520
C4-O5	1.414
C4-C6	1.515
C6-Cl7	1.781
C2-C8	1.527
C8-N9	1.485
N9=O10	1.221
N9-O11	1.222
C3-H12	1.093
C3-H13	1.094
C4-H14	1.094
O5-H15	0.962
C6-H16	1.087
C6-H17	1.085
C8-H18	1.085
C8-H19	1.085

angle	value (degrees)
O1-C2-C3	123.7
O1-C2-C8	116.8
C3-C2-C8	119.5
C2-C3-C4	111.9
C3-C4-O5	111.3
C3-C4-C6	112.0
O5-C4-C6	104.9
C4-C6-Cl7	111.0
C2-C8-N9	112.4
C8-N9-O10	117.4
C8-N9-O11	116.9
O10-N9-O11	125.7

## O=C(C[C@H](O)Cc1ccccc1)C[N+](=O)[O-]

bond	length (Å)
O1=C2	1.210
C2-C3	1.500
C3-C4	1.522
C4-O5	1.416
C4-C6	1.523
C6-C7	1.503
C7:C8	1.396
C8:C9	1.390
C9:C10	1.391
C10:C11	1.390
C11:C12	1.391
C2-C13	1.529
C13-N14	1.485
N14=O15	1.222
N14-O16	1.221
C12:C7	1.394
C3-H17	1.095
C3-H18	1.094
C4-H19	1.096
O5-H20	0.962
C6-H21	1.091
C6-H22	1.090
C8-H23	1.083
C9-H24	1.081
C10-H25	1.081
C11-H26	1.081
C12-H27	1.083
C13-H28	1.085
C13-H29	1.085

angle	value (degrees)
O1-C2-C3	124.0
O1-C2-C13	116.6
C3-C2-C13	119.4
C2-C3-C4	112.7
C3-C4-O5	111.0
C3-C4-C6	111.5
O5-C4-C6	106.7
C4-C6-C7	112.7
C6-C7-C8	120.4
C6-C7-C12	121.1
C8-C7-C12	118.5
C7-C8-C9	120.8
C8-C9-C10	120.1
C9-C10-C11	119.6

## O=C(C[C@H]1CO1)C[C@H](O)Cl

bond	length (Å)
O1=C2	1.216
C2-C3	1.502
C3-C4	1.498
C4-C5	1.457
C5-O6	1.433
C2-C7	1.516
C7-C8	1.521
C8-O9	1.366
C8-Cl10	1.835
O6-C4	1.427
C3-H11	1.094
C3-H12	1.094
C4-H13	1.083
C5-H14	1.083
C5-H15	1.081
C7-H16	1.087
C7-H17	1.093
C8-H18	1.084
O9-H19	0.970

angle	value (degrees)
O1-C2-C3	122.1
O1-C2-C7	120.4
C3-C2-C7	117.5
C2-C3-C4	113.1
C3-C4-C5	120.9
C3-C4-O6	115.1
C5-C4-O6	59.6
C4-C5-O6	59.2
C5-O6-C4	61.3
C2-C7-C8	111.0
C7-C8-O9	113.9
C7-C8-Cl10	106.9
O9-C8-Cl10	111.5